# Computed conformers of CS(=O)(=O)CS(=O)(=O)NCc1ccccc1 (gas phase, atoms numbered as in the SMILES, hydrogens last, ±0.4 kJ/mol)

| conformer | shape | relative energy (kJ/mol) |
| --- | --- | --- |
| 1 | C1-S2-C5-S6 76°; S2-C5-S6-O7 178°; C5-S6-N9-C10 79°; S6-N9-C10-C11 -65°; N9-C10-C11-C12 -68°; hydrogen bond N9-H···O4 2.16 Å | 0.00 |
| 2 | C1-S2-C5-S6 -73°; S2-C5-S6-O7 -176°; C5-S6-N9-C10 -66°; S6-N9-C10-C11 -180°; N9-C10-C11-C12 -85°; hydrogen bond N9-H···O3 2.25 Å | 9.49 |
| 3 | C1-S2-C5-S6 -72°; S2-C5-S6-O7 177°; C5-S6-N9-C10 109°; S6-N9-C10-C11 -169°; N9-C10-C11-C12 74° | 16.58 |
| 4 | C1-S2-C5-S6 -157°; S2-C5-S6-O7 -52°; C5-S6-N9-C10 80°; S6-N9-C10-C11 -68°; N9-C10-C11-C12 -72°; hydrogen bond N9-H···O3 2.16 Å | 16.70 |